Electron affinities of radicals, calculated (gas phase, 298.15 K, from a machine-learned potential, ±0.02 eV):

radical: anion | electron affinity (eV)
CCc1ccncc1[S]: CCc1ccncc1[S-] | 2.632